Computed positions (Å) and forces (eV/Å, ±0.009), a distorted molecule. Atoms in the order of the SMILES, hydrogens last

C=C(/C=C/O)CF

Energy above the relaxed shape: 4.03 eV

atom x y z Fx Fy Fz
C1 0.85 0.07 1.87 0.07 1.16 -2.03
C2 0.26 0.35 0.64 0.83 -0.42 1.72
C3 0.30 -0.78 -0.19 -5.08 -4.28 -7.82
C4 -0.59 -0.91 -1.38 -0.47 5.12 -0.16
O5 -0.85 -1.91 -2.33 2.62 -1.49 2.57
C6 -0.39 1.73 0.17 4.02 -1.94 1.79
F7 -1.72 1.54 0.15 -0.44 0.57 -0.73
H8 1.20 0.98 2.33 -0.06 -0.41 1.22
H9 1.27 -0.97 2.02 -0.42 1.55 0.17
H10 0.45 -1.90 -0.20 1.34 1.18 2.12
H11 -1.22 0.22 -1.85 1.91 -3.78 1.51
H12 -0.30 -2.77 -2.10 -1.68 2.66 -0.62
H13 -0.11 2.29 1.16 -0.61 0.24 -2.42
H14 0.18 2.01 -0.88 -2.03 -0.14 2.67